**Bond dissociation enthalpies of O=C1OC(S)CC1F, computed (isolated molecules, 298.15 K, from a machine-learned potential, ±1.9 kJ/mol)**

{"bond": "C-S", "radicals_formed": "O=C1O[CH]CC1F + [SH]", "bond_dissociation_enthalpy_kj_per_mol": 304.8}
{"bond": "S-H", "radicals_formed": "O=C1OC([S])CC1F + [H]", "bond_dissociation_enthalpy_kj_per_mol": 369.5}
{"bond": "C-H", "radicals_formed": "O=C1OC(S)C[C]1F + [H]", "bond_dissociation_enthalpy_kj_per_mol": 391.3}
{"bond": "C-H", "radicals_formed": "O=C1O[C](S)CC1F + [H]", "bond_dissociation_enthalpy_kj_per_mol": 394.2}
{"bond": "C-H", "radicals_formed": "O=C1OC(S)[CH]C1F + [H]", "bond_dissociation_enthalpy_kj_per_mol": 416.5}
{"bond": "C-F", "radicals_formed": "O=C1[CH]CC(S)O1 + [F]", "bond_dissociation_enthalpy_kj_per_mol": 431.3}